Enthalpies of homolysis, calculated (isolated molecules, 298.15 K, ±2 kJ/mol)

CC(=O)CC1CCC=CC1C=O:

bond: radicals formed, enthalpy of homolysis (kJ/mol)
C-H: CC(=O)CC1CCC=[C]C1C=O + [H] (hydrogen atom), 458.9
C-H: CC(=O)CC1CC[C]=CC1C=O + [H] (hydrogen atom), 457.9
C-H: CC(=O)CC1[CH]CC=CC1C=O + [H] (hydrogen atom), 414.3
C-H: [CH2]C(=O)CC1CCC=CC1C=O + [H] (hydrogen atom), 403.4
C-H: CC(=O)C[C]1CCC=CC1C=O + [H] (hydrogen atom), 402.4
C-H: CC(=O)[CH]C1CCC=CC1C=O + [H] (hydrogen atom), 384.7
C-H: CC(=O)CC1CCC=CC1[C]=O + [H] (hydrogen atom), 374.8
C-C: [CH3] (methyl radical) + O=[C]CC1CCC=CC1C=O, 356.2
C-C: C[C]=O (acetyl radical) + [CH2]C1CCC=CC1C=O, 355.8
C-H: CC(=O)CC1C[CH]C=CC1C=O + [H] (hydrogen atom), 355.0
C-C: [CH2]C(C)=O + O=CC1[CH]CCC=C1, 349.5
C-H: CC(=O)CC1CCC=C[C]1C=O + [H] (hydrogen atom), 316.8
C-C: CC(=O)CC1[CH]C=CCC1 + [CH]=O (formyl radical), 284.3

CS(=O)(=O)c1nc[nH]n1:

C-H: CS(=O)(=O)c1n[c][nH]n1 + [H] (hydrogen atom), 498.7
N-H: CS(=O)(=O)C1=N[N]C=N1 + [H] (hydrogen atom), 462.1
C-H: [CH2]S(=O)(=O)c1nc[nH]n1 + [H] (hydrogen atom), 437.4
C-S: C[S](=O)=O + [c]1nc[nH]n1, 341.3
C-S: [CH3] (methyl radical) + O=[S](=O)c1nc[nH]n1, 307.7

O=CC=CC(O)S:

C-H: O=C[C]=CC(O)S + [H] (hydrogen atom), 463.9
C-H: O=CC=[C]C(O)S + [H] (hydrogen atom), 458.8
O-H: [O]C(S)C=CC=O + [H] (hydrogen atom), 438.5
C-C: [CH]=O (formyl radical) + [CH]=CC(O)S, 410.7
C-C: [CH]=CC=O + O[CH]S, 402.4
C-H: O=[C]C=CC(O)S + [H] (hydrogen atom), 378.5
S-H: O=CC=CC(O)[S] + [H] (hydrogen atom), 369.7
C-H: O=CC=C[C](O)S + [H] (hydrogen atom), 319.9
C-O: O=CC=C[CH]S + [OH] (hydroxyl radical), 315.1
C-S: O=CC=C[CH]O + [SH] (sulfanyl radical), 187.7

CSCOC(=O)CS(C)(=O)=O:

C-H: [CH2]S(=O)(=O)CC(=O)OCSC + [H] (hydrogen atom), 438.5
C-H: CSCOC(=O)[CH]S(C)(=O)=O + [H] (hydrogen atom), 425.4
C-O: CSC[O] + CS(=O)(=O)C[C]=O, 420.0
C-H: CS[CH]OC(=O)CS(C)(=O)=O + [H] (hydrogen atom), 404.3
C-H: [CH2]SCOC(=O)CS(C)(=O)=O + [H] (hydrogen atom), 403.8
C-C: CSCO[C]=O + [CH2]S(C)(=O)=O, 397.9
C-O: [CH2]SC + CS(=O)(=O)CC([O])=O, 357.3
C-S: [CH3] (methyl radical) + CS(=O)(=O)CC(=O)OC[S], 315.0
C-S: CSCOC(=O)C[S](=O)=O + [CH3] (methyl radical), 312.7
C-S: C[S] + [CH2]OC(=O)CS(C)(=O)=O, 310.3
C-S: [CH2]C(=O)OCSC + C[S](=O)=O, 281.0

NC1CN(CO)CCO1:

O-H: NC1CN(C[O])CCO1 + [H] (hydrogen atom), 443.7
N-H: [NH]C1CN(CO)CCO1 + [H] (hydrogen atom), 430.6
C-H: NC1CN(CO)C[CH]O1 + [H] (hydrogen atom), 405.3
C-H: N[C]1CN(CO)CCO1 + [H] (hydrogen atom), 399.5
C-H: NC1[CH]N(CO)CCO1 + [H] (hydrogen atom), 393.9
C-H: NC1CN([CH]O)CCO1 + [H] (hydrogen atom), 393.2
C-H: NC1CN(CO)[CH]CO1 + [H] (hydrogen atom), 391.4
C-N: [NH2] (amino radical) + OCN1C[CH]OCC1, 381.0
C-O: [CH2]N1CCOC(N)C1 + [OH] (hydroxyl radical), 379.4
C-N: NC1C[N]CCO1 + [CH2]O, 344.3

CC(=O)ON=CS(C)(=O)=O:

C-H: [CH2]S(=O)(=O)C=NOC(C)=O + [H] (hydrogen atom), 440.3
C-H: CC(=O)ON=[C]S(C)(=O)=O + [H] (hydrogen atom), 439.6
C-H: [CH2]C(=O)ON=CS(C)(=O)=O + [H] (hydrogen atom), 412.6
C-C: [CH3] (methyl radical) + CS(=O)(=O)C=NO[C]=O, 393.6
C-S: CC(=O)ON=C[S](=O)=O + [CH3] (methyl radical), 313.0
C-O: C[C]=O (acetyl radical) + CS(=O)(=O)C=N[O], 301.7
C-S: [CH]=NOC(C)=O + C[S](=O)=O, 293.7
N-O: CC([O])=O + CS(=O)(=O)C=[N], 202.0